Electron affinities of radicals, calculated (gas phase, 298.15 K, machine-learned potential, ±0.5 kcal/mol)

radical: anion, electron affinity (kcal/mol)
- COC1(C([NH])=O)CCC1: COC1(C([NH-])=O)CCC1, 70.3